# Bond lengths and angles, computed (isolated molecules, atoms numbered as in the SMILES, hydrogens last)

## Nc1ccc(NS(=O)(=O)c2ccccc2)c2ncncc12

| bond | length (Å) |
| --- | --- |
| N1-C2 | 1.394 |
| C2:C3 | 1.378 |
| C3:C4 | 1.408 |
| C4:C5 | 1.373 |
| C5-N6 | 1.417 |
| N6-S7 | 1.657 |
| S7=O8 | 1.424 |
| S7=O9 | 1.425 |
| S7-C10 | 1.761 |
| C10:C11 | 1.392 |
| C11:C12 | 1.390 |
| C12:C13 | 1.391 |
| C13:C14 | 1.392 |
| C14:C15 | 1.389 |
| C5:C16 | 1.417 |
| C16:N17 | 1.360 |
| N17:C18 | 1.310 |
| C18:N19 | 1.356 |
| N19:C20 | 1.315 |
| C20:C21 | 1.411 |
| C21:C2 | 1.424 |
| C15:C10 | 1.392 |
| C21:C16 | 1.413 |

| angle | value (degrees) |
| --- | --- |
| N1-C2-C3 | 121.7 |
| N1-C2-C21 | 120.0 |
| C3-C2-C21 | 118.1 |
| C2-C3-C4 | 121.7 |
| C3-C4-C5 | 121.1 |
| C4-C5-N6 | 122.6 |
| C4-C5-C16 | 118.9 |
| N6-C5-C16 | 118.5 |
| C5-N6-S7 | 117.5 |
| N6-S7-O8 | 105.3 |
| N6-S7-O9 | 107.0 |
| N6-S7-C10 | 104.2 |
| O8-S7-O9 | 122.1 |
| O8-S7-C10 | 108.8 |

## Nc1ccc(NS(=O)(=O)c2cnon2)cc1

| bond | length (Å) |
| --- | --- |
| N1-C2 | 1.392 |
| C2:C3 | 1.398 |
| C3:C4 | 1.386 |
| C4:C5 | 1.390 |
| C5-N6 | 1.432 |
| N6-S7 | 1.624 |
| S7=O8 | 1.419 |
| S7=O9 | 1.421 |
| S7-C10 | 1.769 |
| C10:C11 | 1.418 |
| C11:N12 | 1.301 |
| N12:O13 | 1.372 |
| O13:N14 | 1.362 |
| C5:C15 | 1.391 |
| C15:C16 | 1.387 |
| C16:C2 | 1.397 |
| N14:C10 | 1.302 |

| angle | value (degrees) |
| --- | --- |
| N1-C2-C3 | 120.5 |
| N1-C2-C16 | 120.6 |
| C3-C2-C16 | 118.8 |
| C2-C3-C4 | 120.8 |
| C3-C4-C5 | 119.9 |
| C4-C5-N6 | 119.7 |
| C4-C5-C15 | 119.9 |
| N6-C5-C15 | 120.4 |
| C5-N6-S7 | 119.9 |
| N6-S7-O8 | 106.7 |
| N6-S7-O9 | 109.0 |
| N6-S7-C10 | 105.1 |
| O8-S7-O9 | 122.6 |
| O8-S7-C10 | 108.3 |